## Effects of one substituent, computed (gas phase, 298.15 K, from a machine-learned potential, ±2 kJ/mol)

### Bond dissociation enthalpy

substituent: molecule, product, bond dissociation enthalpy (kJ/mol)
aminomethyl: NCc1cnc(CO)cn1, NCc1cnc(CO)[c]n1 + [H], 447
fluoro: OCc1cnc(F)cn1, OCc1[c]nc(F)cn1 + [H], 454
vinyl: C=Cc1cnc(CO)cn1, C=Cc1cnc(CO)[c]n1 + [H], 446
acetamido: CC(=O)Nc1cnc(CO)cn1, CC(=O)Nc1cnc(CO)[c]n1 + [H], 450
benzyl: OCc1cnc(Cc2ccccc2)cn1, OCc1[c]nc(Cc2ccccc2)cn1 + [H], 447
cyano: N#Cc1cnc(CO)cn1, N#Cc1cnc(CO)[c]n1 + [H], 452
phenyl: OCc1cnc(-c2ccccc2)cn1, OCc1[c]nc(-c2ccccc2)cn1 + [H], 446
bromo: OCc1cnc(Br)cn1, OCc1[c]nc(Br)cn1 + [H], 452
acetyl: CC(=O)c1cnc(CO)cn1, CC(=O)c1cnc(CO)[c]n1 + [H], 449
cyclopropyl: OCc1cnc(C2CC2)cn1, OCc1[c]nc(C2CC2)cn1 + [H], 446
dimethylamino: CN(C)c1cnc(CO)cn1, CN(C)c1cnc(CO)[c]n1 + [H], 445
isopropyl: CC(C)c1cnc(CO)cn1, CC(C)c1cnc(CO)[c]n1 + [H], 445
acetoxy: CC(=O)Oc1cnc(CO)cn1, CC(=O)Oc1cnc(CO)[c]n1 + [H], 451
methoxy: COc1cnc(CO)cn1, COc1cnc(CO)[c]n1 + [H], 451
ethyl: CCc1cnc(CO)cn1, CCc1cnc(CO)[c]n1 + [H], 446
mercapto: OCc1cnc(S)cn1, OCc1[c]nc(S)cn1 + [H], 450
chloro: OCc1cnc(Cl)cn1, OCc1[c]nc(Cl)cn1 + [H], 452
carboxy: O=C(O)c1cnc(CO)cn1, O=C(O)c1cnc(CO)[c]n1 + [H], 455
methoxycarbonyl: COC(=O)c1cnc(CO)cn1, COC(=O)c1cnc(CO)[c]n1 + [H], 448
hydroxy: OCc1cnc(O)cn1, OCc1[c]nc(O)cn1 + [H], 453
ethynyl: C#Cc1cnc(CO)cn1, C#Cc1cnc(CO)[c]n1 + [H], 448
hydroxymethyl: OCc1cnc(CO)cn1, OCc1[c]nc(CO)cn1 + [H], 451
methylsulfonyl: CS(=O)(=O)c1cnc(CO)cn1, CS(=O)(=O)c1cnc(CO)[c]n1 + [H], 453
trifluoromethyl: OCc1cnc(C(F)(F)F)cn1, OCc1[c]nc(C(F)(F)F)cn1 + [H], 451
tert-butyl: CC(C)(C)c1cnc(CO)cn1, CC(C)(C)c1cnc(CO)[c]n1 + [H], 444
carbamoyl: NC(=O)c1cnc(CO)cn1, NC(=O)c1cnc(CO)[c]n1 + [H], 451
nitro: O=[N+]([O-])c1cnc(CO)cn1, O=[N+]([O-])c1cnc(CO)[c]n1 + [H], 455
H: OCc1cnccn1, OCc1[c]nccn1 + [H], 448
formyl: O=Cc1cnc(CO)cn1, O=Cc1cnc(CO)[c]n1 + [H], 451
amino: Nc1cnc(CO)cn1, Nc1cnc(CO)[c]n1 + [H], 449
methylthio: CSc1cnc(CO)cn1, CSc1cnc(CO)[c]n1 + [H], 449

4-methylphenyl: Cc1ccc(CCN)cc1, Cc1ccc([CH]CN)cc1 + [H], 373
methoxymethyl: COCCCN, COC[CH]CN + [H], 421
fluoromethyl: NCCCF, NC[CH]CF + [H], 420
cyano: N#CCCN, N#C[CH]CN + [H], 391
carbamoyl: NCCC(N)=O, NC[CH]C(N)=O + [H], 402
2-furyl: NCCc1ccco1, NC[CH]c1ccco1 + [H], 361
formyl: NCCC=O, NC[CH]C=O + [H], 387
chloro: NCCCl, NC[CH]Cl + [H], 410
dimethylphosphino: CP(C)CCN, CP(C)[CH]CN + [H], 400
isopropyl: CC(C)CCN, CC(C)[CH]CN + [H], 416
4-fluorophenyl: NCCc1ccc(F)cc1, NC[CH]c1ccc(F)cc1 + [H], 375
acetoxy: CC(=O)OCCN, CC(=O)O[CH]CN + [H], 417
methylsulfinyl: CS(=O)CCN, CS(=O)[CH]CN + [H], 412
propynyl: CC#CCCN, CC#C[CH]CN + [H], 375
silyl: NCC[SiH3], NC[CH][SiH3] + [H], 406
acetamido: CC(=O)NCCN, CC(=O)N[CH]CN + [H], 386
difluoromethyl: NCCC(F)F, NC[CH]C(F)F + [H], 427
mercapto: NCCS, NC[CH]S + [H], 389
benzyl: NCCCc1ccccc1, NC[CH]Cc1ccccc1 + [H], 420
oxiranyl: NCCC1CO1, NC[CH]C1CO1 + [H], 405
cyclopropyl: NCCC1CC1, NC[CH]C1CC1 + [H], 407
bromo: NCCBr, NC[CH]Br + [H], 415
aminomethyl: NCCCN, NC[CH]CN + [H], 418
hydroxy: NCCO, NC[CH]O + [H], 392
isopropenyl: C=C(C)CCN, C=C(C)[CH]CN + [H], 368
4-(trifluoromethyl)phenyl: NCCc1ccc(C(F)(F)F)cc1, NC[CH]c1ccc(C(F)(F)F)cc1 + [H], 374
trifluoromethyl: NCCC(F)(F)F, NC[CH]C(F)(F)F + [H], 428
methylthio: CSCCN, CS[CH]CN + [H], 391
fluoro: NCCF, NC[CH]F + [H], 418
4-methoxyphenyl: COc1ccc(CCN)cc1, COc1ccc([CH]CN)cc1 + [H], 372
4-pyridyl: NCCc1ccncc1, NC[CH]c1ccncc1 + [H], 376
dimethylamino: CN(C)CCN, CN(C)[CH]CN + [H], 388
2-oxopropyl: CC(=O)CCCN, CC(=O)C[CH]CN + [H], 420
tert-butyl: CC(C)(C)CCN, CC(C)(C)[CH]CN + [H], 417
carboxymethyl: NCCCC(=O)O, NC[CH]CC(=O)O + [H], 413
phenyl: NCCc1ccccc1, NC[CH]c1ccccc1 + [H], 374
2-thienyl: NCCc1cccs1, NC[CH]c1cccs1 + [H], 360
trifluoromethoxy: NCCOC(F)(F)F, NC[CH]OC(F)(F)F + [H], 416
trimethylsilyl: C[Si](C)(C)CCN, C[Si](C)(C)[CH]CN + [H], 407
cyanomethyl: N#CCCCN, N#CC[CH]CN + [H], 423

### Deprotonation enthalpy

substituent: molecule, product, deprotonation enthalpy (kJ/mol)
formyl: CC(=O)NCC(C)CC=O, CC(=O)NCC(C)[CH-]C=O, 1445
carbamoyl: CC(=O)NCC(C)CC(N)=O, CC(=O)NCC(C)[CH-]C(N)=O, 1505
carboxy: CC(=O)NCC(C)CC(=O)O, CC(=O)NCC(C)[CH-]C(=O)O, 1487
methylsulfonyl: CC(=O)NCC(C)CS(C)(=O)=O, CC(=O)NCC(C)[CH-]S(C)(=O)=O, 1498
cyano: CC(=O)NCC(C)CC#N, CC(=O)NCC(C)[CH-]C#N, 1522
acetyl: CC(=O)CC(C)CNC(C)=O, CC(=O)[CH-]C(C)CNC(C)=O, 1460
nitro: CC(=O)NCC(C)C[N+](=O)[O-], CC(=O)NCC(C)[CH-][N+](=O)[O-], 1430
methoxycarbonyl: COC(=O)CC(C)CNC(C)=O, COC(=O)[CH-]C(C)CNC(C)=O, 1488